Tautomeric equilibria (calculated, gas phase, 298.15 K, ±2 kJ/mol)

tautomer A             tautomer B             ΔH (A to B) (kJ/mol)  ΔG (A to B) (kJ/mol)
N#CC(N)N=C(O)c1ccccc1  N#CC(N)NC(=O)c1ccccc1  -42                   -44